Bond dissociation enthalpies of CC(C)c1nccc(C(=O)Nc2nccc3c(C#N)cccc23)n1 (calculated, gas phase, 298.15 K, machine-learned potential, ±0.03 eV)

| bond | radicals formed | bond dissociation enthalpy (eV) |
| --- | --- | --- |
| C-C | methyl radical, [CH3] + C[CH]c1nccc(C(=O)Nc2nccc3c(C#N)cccc23)n1 | 3.374 |
| C-N | CC(C)c1nccc([C]=O)n1 + N#Cc1cccc2c([NH])nccc12 | 3.831 |
| C-H | C[C](C)c1nccc(C(=O)Nc2nccc3c(C#N)cccc23)n1 + hydrogen atom, [H] | 3.859 |
| C-C | CC(C)c1n[c]ccn1 + N#Cc1cccc2c(N[C]=O)nccc12 | 4.276 |
| N-H | CC(C)c1nccc(C(=O)[N]c2nccc3c(C#N)cccc23)n1 + hydrogen atom, [H] | 4.290 |
| C-C | isopropyl radical, C[CH]C + N#Cc1cccc2c(NC(=O)c3ccn[c]n3)nccc12 | 4.414 |
| C-H | [CH2]C(C)c1nccc(C(=O)Nc2nccc3c(C#N)cccc23)n1 + hydrogen atom, [H] | 4.443 |
| C-H | CC(C)c1n[c]cc(C(=O)Nc2nccc3c(C#N)cccc23)n1 + hydrogen atom, [H] | 4.631 |
| C-H | CC(C)c1nccc(C(=O)Nc2n[c]cc3c(C#N)cccc23)n1 + hydrogen atom, [H] | 4.759 |
| C-N | CC(C)c1nccc(C([NH])=O)n1 + N#Cc1cccc2[c]nccc12 | 4.824 |
| C-H | CC(C)c1nccc(C(=O)Nc2nccc3c(C#N)cc[c]c23)n1 + hydrogen atom, [H] | 4.883 |
| C-H | CC(C)c1nccc(C(=O)Nc2nccc3c(C#N)c[c]cc23)n1 + hydrogen atom, [H] | 4.932 |
| C-H | CC(C)c1nccc(C(=O)Nc2nccc3c(C#N)[c]ccc23)n1 + hydrogen atom, [H] | 4.962 |
| C-H | CC(C)c1nccc(C(=O)Nc2nc[c]c3c(C#N)cccc23)n1 + hydrogen atom, [H] | 5.013 |
| C-H | CC(C)c1nc[c]c(C(=O)Nc2nccc3c(C#N)cccc23)n1 + hydrogen atom, [H] | 5.066 |
| C-C | CC(C)c1nccc(C(=O)Nc2nccc3[c]cccc23)n1 + [C]#N | 5.831 |